# Calculated geometry and vibrations (isolated molecules, Å, at the energy minimum)

## C=C[C@H](S/C=C/[N+](=O)[O-])S(C)(=O)=O, C6H9NO4S2

Harmonic vibrations (cm^-1): 10, 38, 52, 69, 91, 113, 174, 180, 189, 209, 234, 242, 302, 322, 345, 399, 419, 505, 509, 542, 591, 689, 709, 736, 809, 834, 847, 890, 940, 956, 965, 973, 986, 994, 1024, 1097, 1148, 1216, 1224, 1251, 1293, 1326, 1350, 1379, 1382, 1454, 1459, 1465, 1578, 1655, 1688, 3052, 3066, 3157, 3171, 3184, 3184, 3208, 3250, 3254
Zero-point energy: 409 kJ/mol
Entropy at 298.15 K (vibrations below 60 cm^-1 counted as 60): 511.8 J/(mol K)
Rotational constants (GHz): 1.120, 0.338, 0.289

22
C6H9NO4S2
C 1.6983 0.6324 2.5199
H -3.4847 1.7933 -1.6405
H -1.3819 -1.0449 0.4859
S -0.1391 1.0023 0.6005
O 1.0857 -1.7694 -0.5825
H 0.6256 -1.0023 1.7816
C -2.2451 0.2361 -0.9954
O 2.1548 -1.3740 3.5606
N 2.4223 -0.1850 3.4725
H 1.9896 1.6685 2.5476
H 1.1764 0.6256 -2.0405
C -2.6160 1.5129 -1.0637
S -0.0206 -1.2837 -1.3525
O 3.2706 0.3998 4.1362
H -2.8020 -0.5270 -1.5235
H -0.2572 0.3012 -3.0782
O -0.9019 -2.2050 -2.0072
C 0.7912 0.0647 1.7268
C 0.5824 -0.1319 -2.5428
H -2.0888 2.3030 -0.5474
H 1.2023 -0.7217 -3.2142
C -1.0621 -0.2949 -0.2431

## C=C[C@H](S/C=C\[N+](=O)[O-])S(C)(=O)=O, C6H9NO4S2

Harmonic vibrations (cm^-1): 34, 45, 64, 78, 105, 113, 158, 179, 198, 211, 262, 279, 331, 343, 387, 393, 421, 496, 525, 614, 623, 672, 734, 741, 760, 803, 820, 860, 928, 957, 960, 973, 984, 992, 1022, 1149, 1174, 1189, 1203, 1234, 1319, 1346, 1351, 1380, 1389, 1458, 1460, 1462, 1553, 1640, 1686, 3063, 3082, 3149, 3166, 3177, 3185, 3211, 3246, 3267
Zero-point energy: 410 kJ/mol
Entropy at 298.15 K (vibrations below 60 cm^-1 counted as 60): 504.6 J/(mol K)
Rotational constants (GHz): 1.238, 0.343, 0.300

22
C6H9NO4S2
S -0.0211 0.5371 -1.3661
S 1.2411 -0.5928 1.0782
O 0.0841 2.4525 -3.1902
C -0.2073 3.2608 -1.0786
O 1.3353 0.7136 1.6657
H -0.0667 -1.4011 2.8705
C -0.2335 -0.6124 0.0297
H -1.0721 -0.3022 0.6539
O -0.1174 4.6030 -2.9109
H -1.6697 -3.6758 -0.7417
H -2.3494 -2.3142 0.3069
H -0.2784 1.9808 0.5458
H 1.6823 -1.6971 3.0490
N -0.0691 3.4546 -2.4907
C -1.5450 -2.6946 -0.3088
C 0.8366 -1.7325 2.3656
H 0.3539 -2.3615 -1.1600
H 0.7212 -2.7273 1.9479
O 2.3329 -1.1286 0.3252
C -0.4463 -1.9784 -0.5386
H -0.3150 4.1754 -0.5233
C -0.1965 2.0405 -0.5295

## C=C[C@H](S/C=C\[N+](=O)[O-])[N+](=O)[O-], C5H6N2O4S

Harmonic vibrations (cm^-1): 36, 50, 66, 73, 108, 111, 164, 238, 257, 282, 360, 384, 404, 492, 600, 620, 674, 683, 733, 761, 806, 817, 859, 912, 941, 968, 984, 991, 1013, 1178, 1202, 1230, 1285, 1319, 1347, 1381, 1386, 1464, 1558, 1616, 1644, 1692, 3135, 3154, 3186, 3200, 3252, 3266
Zero-point energy: 316 kJ/mol
Entropy at 298.15 K (vibrations below 60 cm^-1 counted as 60): 467.6 J/(mol K)
Rotational constants (GHz): 1.631, 0.432, 0.378

18
C5H6N2O4S
C 0.6678 -0.5319 1.3890
O -0.3812 -1.3150 4.6318
S -0.7226 -0.0154 0.4967
N 1.0605 1.4548 -0.9335
C -1.1445 -0.1189 -3.1879
O 2.2269 1.1469 -0.7252
H -1.5499 1.5154 -1.9147
H -0.5415 -0.9960 -3.3802
O 0.6218 2.5864 -0.9874
C -0.9523 0.6357 -2.1090
H 1.6088 -0.5172 0.8545
C 0.6945 -0.9208 2.6685
C 0.0905 0.3042 -1.0979
H 0.7022 -0.5423 -1.3939
N -0.4953 -0.9563 3.4688
O -1.5520 -0.6253 2.9299
H -1.9147 0.1242 -3.9038
H 1.5809 -1.2285 3.1943

## C=C[C@H](S/C=C/[N+](=O)[O-])c1ccc([N+](=O)[O-])cc1, C11H10N2O4S

Harmonic vibrations (cm^-1): 21, 29, 34, 37, 59, 70, 103, 120, 130, 155, 223, 227, 235, 274, 303, 352, 359, 385, 416, 460, 513, 529, 535, 614, 637, 696, 700, 707, 736, 757, 796, 834, 840, 851, 870, 887, 893, 954, 958, 966, 986, 988, 997, 1010, 1035, 1118, 1134, 1148, 1198, 1200, 1220, 1242, 1285, 1292, 1321, 1341, 1352, 1379, 1387, 1445, 1464, 1534, 1572, 1589, 1648, 1650, 1657, 1683, 3080, 3146, 3169, 3182, 3191, 3191, 3236, 3236, 3245, 3257
Zero-point energy: 527 kJ/mol
Entropy at 298.15 K (vibrations below 60 cm^-1 counted as 60): 566.8 J/(mol K)
Rotational constants (GHz): 1.211, 0.126, 0.122

28
C11H10N2O4S
O 1.9053 -0.9027 5.4240
C 2.0385 -0.6301 0.7489
C 0.7370 -0.1339 0.7146
H 0.1077 -0.1346 4.0609
N 2.5633 -1.0750 4.4093
C 1.9280 -0.7493 3.1251
H 2.5823 -0.7730 -0.1747
O -4.4394 -0.9037 -4.6839
H -1.4933 0.5233 -2.7712
C 0.1854 2.4361 -1.7290
S -1.4025 -0.8262 -0.7509
C -0.2319 1.6719 -0.7209
O -2.8412 0.5673 -4.6983
C 2.6472 -0.9409 1.9576
N -3.4588 -0.3596 -4.1904
C -1.9860 -0.3159 -2.2954
C 0.0383 0.0451 1.9104
C 0.1038 0.2198 -0.6083
C 0.6300 -0.2627 3.1264
H 3.6535 -1.3252 2.0059
H -0.9767 0.4181 1.8929
H 0.8024 2.0337 -2.5221
H -3.6260 -1.7065 -2.5684
H -0.0740 3.4829 -1.7827
O 3.7096 -1.4965 4.3809
C -3.0265 -0.8806 -2.9102
H 0.7765 -0.0677 -1.4158
H -0.8523 2.0857 0.0654

## C=C[C@H](S/C=C\[N+](=O)[O-])c1ccc([N+](=O)[O-])cc1, C11H10N2O4S

Harmonic vibrations (cm^-1): 23, 35, 41, 52, 60, 85, 94, 113, 147, 178, 182, 233, 278, 320, 351, 377, 384, 391, 416, 460, 516, 530, 613, 619, 638, 673, 700, 708, 738, 756, 790, 803, 831, 844, 850, 871, 888, 936, 946, 967, 986, 992, 997, 1014, 1034, 1118, 1134, 1147, 1196, 1200, 1201, 1239, 1287, 1320, 1341, 1345, 1352, 1384, 1386, 1445, 1463, 1534, 1553, 1588, 1638, 1649, 1656, 1681, 3073, 3144, 3166, 3177, 3190, 3191, 3236, 3236, 3242, 3264
Zero-point energy: 528 kJ/mol
Entropy at 298.15 K (vibrations below 60 cm^-1 counted as 60): 561.5 J/(mol K)
Rotational constants (GHz): 0.826, 0.151, 0.136

28
C11H10N2O4S
C -0.1813 -1.9748 0.4662
H -4.3771 -2.0800 -2.0954
S -1.3249 -0.0866 -1.2093
O -4.5246 -0.7573 -4.1237
C 0.6559 1.2387 1.7022
H 3.5566 1.2717 -0.8516
H -1.4808 -2.5434 2.0253
O 3.9099 3.6769 2.1521
H 1.7997 2.7444 2.7483
N -3.6202 -0.5450 -3.3256
O 4.8052 2.9246 0.3279
H -2.6736 -1.8829 -0.3666
H 1.6115 -0.2366 -1.1974
C -0.5746 -0.5336 0.4147
C -0.7249 -2.8485 1.3128
C 2.7391 1.2448 -0.1490
H -0.4176 -3.8837 1.3248
H -1.3128 -0.3251 1.1893
O -2.7429 0.3066 -3.4630
C 2.7632 2.0686 0.9656
H -0.1549 1.2371 2.4177
C 1.7397 2.0839 1.8981
C 0.6023 0.3929 0.5961
C -2.6322 -1.2088 -1.2129
C 1.6498 0.4050 -0.3276
N 3.9147 2.9589 1.1635
H 0.5786 -2.2922 -0.2384
C -3.5836 -1.3555 -2.1443

## C=C[C@H](S/C=C/[N+](=O)[O-])c1ccccc1, C11H11NO2S

Harmonic vibrations (cm^-1): 26, 32, 41, 52, 82, 122, 126, 165, 228, 234, 243, 282, 334, 369, 406, 409, 516, 536, 575, 626, 675, 698, 709, 736, 753, 799, 832, 855, 858, 894, 931, 948, 959, 968, 989, 989, 1009, 1011, 1019, 1050, 1098, 1149, 1175, 1197, 1202, 1220, 1243, 1285, 1292, 1321, 1341, 1369, 1379, 1459, 1490, 1532, 1568, 1634, 1645, 1652, 1682, 3078, 3145, 3169, 3177, 3178, 3181, 3191, 3200, 3211, 3243, 3257
Zero-point energy: 521 kJ/mol
Entropy at 298.15 K (vibrations below 60 cm^-1 counted as 60): 512.2 J/(mol K)
Rotational constants (GHz): 1.447, 0.218, 0.205

26
C11H11NO2S
C 3.0615 1.7009 2.3975
H 3.7908 2.2193 3.0032
O -5.7563 -0.9748 -1.7745
C 2.3619 2.3863 1.4093
C -2.4640 -0.5094 -0.7614
C 0.6124 -1.5015 -2.1931
C 0.1743 -0.3764 -0.0207
C 2.8152 0.3493 2.6058
H -1.9922 -1.2562 -1.3886
H 1.6809 -1.3670 1.9922
O -3.9723 -2.0460 -2.3962
H -4.4003 0.3421 -0.2908
S -1.4474 0.4502 0.2520
H 0.4264 -2.4711 -1.7494
H 0.8728 -1.4754 -3.2406
H 3.3523 -0.1886 3.3739
H 0.7177 0.5810 -1.9265
C -3.7883 -0.3583 -0.8322
C 1.4238 1.7218 0.6297
C 1.1742 0.3639 0.8330
N -4.5503 -1.1922 -1.7358
H 2.5460 3.4386 1.2460
H 0.8769 2.2621 -0.1319
C 0.5316 -0.3845 -1.4713
H 0.0792 -1.3993 0.3427
C 1.8730 -0.3148 1.8276